## Conformers, calculated (gas phase, atoms numbered as in the SMILES, hydrogens last, machine-learned potential, ±0.4 kJ/mol)

### C[C@@H](CBr)[C@@H](O)c1c(N)nnc2c1CCCC2

conformer	shape	relative energy (kJ/mol)
1	C1-C2-C3-Br4 -171°; C1-C2-C5-O6 -59°; C2-C5-O6-H25 -153°; C2-C5-C7-C8 -92°; C7-C8-N9-H26 -166°; hydrogen bond N9-H···O6 2.02 Å	0.0
2	C1-C2-C3-Br4 66°; C1-C2-C5-O6 -45°; C2-C5-O6-H25 -57°; C2-C5-C7-C8 -92°; C7-C8-N9-H26 -166°; hydrogen bond N9-H···O6 1.97 Å	5.3
3	C1-C2-C3-Br4 -168°; C1-C2-C5-O6 -59°; C2-C5-O6-H25 63°; C2-C5-C7-C8 -98°; C7-C8-N9-H26 -61°	8.2
4	C1-C2-C3-Br4 56°; C1-C2-C5-O6 49°; C2-C5-O6-H25 -173°; C2-C5-C7-C8 107°; C7-C8-N9-H26 -174°	9.3

### C=C[C@@]1(Cc2nnns2)S[C@@](F)(NCOCC)C[C@H]1S(C)(=O)=O

conformer	shape	relative energy (kJ/mol)
1	C1-C2-C3-C4 -5°; C2-C3-C4-C5 176°; C3-C4-C5-N6 85°; S10-C11-N13-C14 -69°; C11-N13-C14-O15 59°	0.0
2	C1-C2-C3-C4 -6°; C2-C3-C4-C5 -174°; C3-C4-C5-N6 102°; S10-C11-N13-C14 -63°; C11-N13-C14-O15 61°	7.2
3	C1-C2-C3-C4 -3°; C2-C3-C4-C5 179°; C3-C4-C5-N6 83°; S10-C11-N13-C14 63°; C11-N13-C14-O15 86°	9.2
4	C1-C2-C3-C4 -128°; C2-C3-C4-C5 -176°; C3-C4-C5-N6 -97°; S10-C11-N13-C14 179°; C11-N13-C14-O15 -70°	11.9
5	C1-C2-C3-C4 -4°; C2-C3-C4-C5 177°; C3-C4-C5-N6 87°; S10-C11-N13-C14 -66°; C11-N13-C14-O15 74°	13.6

### C=C[C@@]1(Cc2nnns2)S[C@](F)(NCOCC)C[C@@H]1S(C)(=O)=O

conformer	shape	relative energy (kJ/mol)
1	C1-C2-C3-C4 17°; C2-C3-C4-C5 72°; C3-C4-C5-N6 133°; S10-C11-N13-C14 -96°; C11-N13-C14-O15 58°	0.0
2	C1-C2-C3-C4 -131°; C2-C3-C4-C5 171°; C3-C4-C5-N6 117°; S10-C11-N13-C14 174°; C11-N13-C14-O15 145°	3.1
3	C1-C2-C3-C4 8°; C2-C3-C4-C5 164°; C3-C4-C5-N6 84°; S10-C11-N13-C14 -72°; C11-N13-C14-O15 -69°	3.7
4	C1-C2-C3-C4 6°; C2-C3-C4-C5 64°; C3-C4-C5-N6 -121°; S10-C11-N13-C14 60°; C11-N13-C14-O15 -83°	8.6
5	C1-C2-C3-C4 -8°; C2-C3-C4-C5 -67°; C3-C4-C5-N6 40°; S10-C11-N13-C14 -88°; C11-N13-C14-O15 57°	9.6

### C=C[C@@]1(Cc2nnns2)S[C@](F)(NCOCC)C[C@H]1S(C)(=O)=O

conformer	shape	relative energy (kJ/mol)
1	C1-C2-C3-C4 -124°; C2-C3-C4-C5 -171°; C3-C4-C5-N6 113°; S10-C11-N13-C14 59°; C11-N13-C14-O15 -151°	0.0
2	C1-C2-C3-C4 125°; C2-C3-C4-C5 173°; C3-C4-C5-N6 75°; S10-C11-N13-C14 -47°; C11-N13-C14-O15 -71°	0.8
3	C1-C2-C3-C4 12°; C2-C3-C4-C5 169°; C3-C4-C5-N6 66°; S10-C11-N13-C14 -68°; C11-N13-C14-O15 -64°	1.2
4	C1-C2-C3-C4 -126°; C2-C3-C4-C5 72°; C3-C4-C5-N6 126°; S10-C11-N13-C14 -55°; C11-N13-C14-O15 -79°	6.0
5	C1-C2-C3-C4 -134°; C2-C3-C4-C5 54°; C3-C4-C5-N6 46°; S10-C11-N13-C14 58°; C11-N13-C14-O15 -160°	9.2

### CS[C@@H]1CC[C@@H]2c3scnc3[C@@H]2C1

conformer	shape	relative energy (kJ/mol)
1	C1-S2-C3-C4 -173°	0.0
2	C1-S2-C3-C4 -65°	1.0
3	C1-S2-C3-C4 66°	1.6
4	C1-S2-C3-C4 -71°	2.5
5	C1-S2-C3-C4 56°	3.7

### CS[C@@H]1CC[C@H]2c3scnc3[C@@H]2C1

conformer	shape	relative energy (kJ/mol)
1	C1-S2-C3-C4 -168°; S2 on C3 equatorial; C7 on C6 equatorial; C11 on C12 equatorial	0.0
2	C1-S2-C3-C4 -68°; S2 on C3 equatorial; C7 on C6 equatorial; C11 on C12 equatorial	0.5
3	C1-S2-C3-C4 72°; S2 on C3 equatorial; C7 on C6 equatorial; C11 on C12 equatorial	1.8
4	C1-S2-C3-C4 -165°	14.2
5	C1-S2-C3-C4 -64°	14.3